## Geometry and vibrations (computed, gas phase, Å, at the energy minimum)

### C=CC[C@H](C=O)CCO, C7H12O2

Harmonic vibrations (cm^-1): 50, 79, 93, 98, 144, 212, 256, 267, 345, 357, 425, 450, 525, 631, 686, 824, 868, 896, 930, 942, 959, 992, 1018, 1049, 1055, 1116, 1143, 1153, 1205, 1241, 1285, 1293, 1325, 1339, 1360, 1386, 1405, 1431, 1443, 1459, 1484, 1490, 1525, 1695, 1774, 2924, 3010, 3016, 3018, 3042, 3073, 3074, 3093, 3141, 3149, 3238, 3808
Zero-point energy: 113.3 kcal/mol
Entropy at 298.15 K (vibrations below 60 cm^-1 counted as 60): 420.7 J/(mol K)
Rotational constants (GHz): 2.514, 0.977, 0.772

21
C=CC[C@H](C=O)CCO C7H12O2
C -2.75 -0.80 1.21
C -2.18 -0.48 0.05
C -0.93 -1.11 -0.48
C 0.21 -0.09 -0.65
C 1.27 -0.76 -1.50
O 2.39 -1.02 -1.14
C 0.75 0.41 0.68
C 1.45 1.75 0.58
O 2.43 1.80 -0.45
H -2.32 -1.57 1.85
H -3.65 -0.32 1.55
H -2.63 0.29 -0.57
H -1.15 -1.57 -1.46
H -0.60 -1.91 0.18
H -0.17 0.74 -1.25
H 0.93 -1.04 -2.52
H -0.07 0.51 1.39
H 1.44 -0.34 1.08
H 1.89 2.01 1.54
H 0.73 2.53 0.33
H 2.94 0.99 -0.41

### C=CC[C@H](C=O)CCOC, C8H14O2

Harmonic vibrations (cm^-1): 37, 64, 76, 92, 111, 170, 185, 220, 246, 293, 316, 386, 422, 430, 588, 618, 656, 798, 827, 882, 933, 949, 964, 984, 1020, 1023, 1052, 1102, 1127, 1170, 1179, 1193, 1220, 1230, 1264, 1271, 1300, 1323, 1333, 1384, 1390, 1418, 1430, 1461, 1479, 1481, 1489, 1500, 1513, 1535, 1694, 1778, 2935, 2987, 2990, 2999, 3023, 3048, 3051, 3055, 3093, 3096, 3132, 3142, 3146, 3233
Zero-point energy: 130.9 kcal/mol
Entropy at 298.15 K (vibrations below 60 cm^-1 counted as 60): 450.3 J/(mol K)
Rotational constants (GHz): 1.489, 0.977, 0.739

24
C=CC[C@H](C=O)CCOC C8H14O2
C -1.08 0.26 2.88
C -0.61 -0.82 2.26
C 0.54 -0.83 1.31
C 0.16 -1.41 -0.06
C 1.38 -1.54 -0.95
O 2.52 -1.45 -0.56
C -0.99 -0.68 -0.76
C -0.72 0.79 -0.98
O 0.47 0.90 -1.74
C 0.88 2.24 -1.89
H -0.63 1.23 2.72
H -1.91 0.20 3.57
H -1.08 -1.78 2.46
H 1.36 -1.43 1.71
H 0.93 0.18 1.18
H -0.17 -2.45 0.09
H 1.16 -1.77 -2.01
H -1.17 -1.16 -1.73
H -1.90 -0.79 -0.17
H -1.55 1.26 -1.51
H -0.60 1.31 -0.02
H 0.13 2.83 -2.40
H 1.08 2.69 -0.91
H 1.80 2.23 -2.47

### C=CC[C@H](F)C=O, C5H7FO

Harmonic vibrations (cm^-1): 61, 83, 98, 212, 256, 361, 425, 502, 549, 707, 852, 886, 938, 951, 1016, 1024, 1066, 1120, 1173, 1253, 1307, 1325, 1343, 1374, 1409, 1458, 1481, 1695, 1790, 2962, 3051, 3073, 3108, 3147, 3171, 3241
Zero-point energy: 69.3 kcal/mol
Entropy at 298.15 K (vibrations below 60 cm^-1 counted as 60): 366.3 J/(mol K)
Rotational constants (GHz): 3.166, 2.256, 1.568

14
C=CC[C@H](F)C=O C5H7FO
C 0.75 -0.66 -1.88
C 0.07 -1.00 -0.78
C 0.47 -0.61 0.61
C -0.52 0.33 1.26
F -1.78 -0.26 1.30
C -0.64 1.63 0.49
O 0.29 2.37 0.34
H 1.66 -0.07 -1.81
H 0.42 -0.95 -2.86
H -0.84 -1.58 -0.88
H 1.44 -0.11 0.59
H 0.56 -1.50 1.24
H -0.23 0.55 2.28
H -1.65 1.85 0.09

### C=CCC[C@H](C=O)C(C)(C)C, C10H18O

Harmonic vibrations (cm^-1): 51, 71, 86, 108, 123, 205, 218, 233, 262, 279, 299, 309, 324, 357, 372, 406, 435, 440, 501, 650, 699, 754, 832, 872, 915, 934, 941, 952, 954, 964, 981, 1014, 1025, 1036, 1053, 1069, 1100, 1161, 1207, 1240, 1254, 1266, 1275, 1323, 1331, 1347, 1368, 1395, 1404, 1407, 1424, 1433, 1459, 1483, 1489, 1492, 1494, 1500, 1511, 1519, 1525, 1691, 1768, 2937, 3010, 3024, 3025, 3030, 3035, 3057, 3072, 3098, 3102, 3104, 3105, 3109, 3119, 3122, 3137, 3152, 3232
Zero-point energy: 163.1 kcal/mol
Entropy at 298.15 K (vibrations below 60 cm^-1 counted as 60): 468.0 J/(mol K)
Rotational constants (GHz): 1.703, 0.709, 0.639

29
C=CCC[C@H](C=O)C(C)(C)C C10H18O
C 0.01 3.13 1.94
C 0.42 2.91 0.69
C -0.45 2.40 -0.41
C -0.01 1.03 -0.94
C -0.01 -0.04 0.16
C 1.26 0.05 0.99
O 2.36 0.29 0.52
C -0.18 -1.50 -0.35
C -1.60 -1.68 -0.89
C 0.83 -1.82 -1.45
C 0.01 -2.48 0.81
H -1.02 2.96 2.22
H 0.68 3.49 2.70
H 1.46 3.09 0.44
H -1.48 2.33 -0.05
H -0.45 3.10 -1.24
H -0.68 0.73 -1.74
H 0.99 1.10 -1.36
H -0.84 0.15 0.85
H 1.16 -0.15 2.07
H -1.74 -2.70 -1.23
H -1.81 -1.01 -1.72
H -2.34 -1.48 -0.10
H 0.67 -1.20 -2.33
H 1.85 -1.66 -1.11
H 0.73 -2.86 -1.75
H -0.64 -2.23 1.65
H 1.04 -2.48 1.17
H -0.22 -3.49 0.48

### C=CCC[C@H](C=O)C(F)F, C7H10F2O

Harmonic vibrations (cm^-1): 42, 71, 77, 89, 120, 188, 217, 257, 303, 369, 421, 445, 498, 574, 654, 705, 838, 889, 919, 942, 947, 992, 1025, 1042, 1077, 1104, 1126, 1155, 1168, 1242, 1250, 1295, 1324, 1344, 1373, 1391, 1397, 1420, 1424, 1460, 1491, 1500, 1692, 1772, 2984, 3033, 3054, 3063, 3080, 3106, 3109, 3140, 3152, 3235
Zero-point energy: 100.9 kcal/mol
Entropy at 298.15 K (vibrations below 60 cm^-1 counted as 60): 433.8 J/(mol K)
Rotational constants (GHz): 2.049, 0.816, 0.694

20
C=CCC[C@H](C=O)C(F)F C7H10F2O
C -2.09 -0.09 -1.78
C -1.21 0.82 -1.37
C 0.27 0.67 -1.51
C 0.99 0.63 -0.16
C 0.50 -0.52 0.72
C -0.81 -0.18 1.42
O -0.99 0.89 1.95
C 1.51 -0.83 1.80
F 1.04 -1.84 2.59
F 2.67 -1.28 1.25
H -1.77 -1.01 -2.27
H -3.16 0.06 -1.66
H -1.57 1.72 -0.89
H 0.67 1.51 -2.09
H 0.49 -0.24 -2.07
H 0.85 1.56 0.38
H 2.06 0.51 -0.34
H 0.37 -1.43 0.13
H -1.57 -0.97 1.45
H 1.74 0.02 2.44

### C=CCCC(C=O)C=O, C7H10O2

Harmonic vibrations (cm^-1): 29, 64, 83, 99, 138, 181, 228, 303, 366, 381, 435, 544, 642, 692, 809, 844, 888, 919, 940, 944, 1022, 1032, 1049, 1079, 1142, 1163, 1232, 1239, 1269, 1315, 1329, 1360, 1387, 1405, 1422, 1461, 1492, 1497, 1694, 1756, 1789, 2922, 2962, 3029, 3036, 3050, 3075, 3100, 3139, 3146, 3236
Zero-point energy: 97.7 kcal/mol
Entropy at 298.15 K (vibrations below 60 cm^-1 counted as 60): 419.8 J/(mol K)
Rotational constants (GHz): 2.070, 1.073, 0.836

19
C=CCCC(C=O)C=O C7H10O2
C 0.10 -2.05 -1.75
C 0.11 -1.97 -0.42
C -0.86 -1.17 0.39
C -0.18 -0.03 1.14
C 0.38 1.02 0.20
C -0.70 1.81 -0.52
O -0.49 2.49 -1.49
C 1.28 2.03 0.89
O 1.57 1.98 2.06
H -0.64 -1.52 -2.34
H 0.84 -2.63 -2.29
H 0.87 -2.51 0.13
H -1.65 -0.79 -0.27
H -1.35 -1.82 1.12
H -0.88 0.44 1.82
H 0.63 -0.42 1.76
H 1.00 0.57 -0.59
H -1.71 1.75 -0.07
H 1.66 2.83 0.24